Calculated bond dissociation enthalpies (isolated molecules, 298.15 K, some bonds left out, ±0.4 kcal/mol):

CC(=O)CC=[O+][O-]:

| bond | radicals formed | bond dissociation enthalpy (kcal/mol) |
| --- | --- | --- |
| C-H | CC(=O)C[C]=[O+][O-] + [H] | 108.5 |
| C-H | [CH2]C(=O)CC=[O+][O-] + [H] | 96.0 |
| C-C | [CH3] + O=[C]CC=[O+][O-] | 87.0 |
| C-H | CC(=O)[CH]C=[O+][O-] + [H] | 66.1 |
| C-C | C[C]=O + [CH2]C=[O+][O-] | 49.4 |

Cc1nc(CO)no1:

| bond | radicals formed | bond dissociation enthalpy (kcal/mol) |
| --- | --- | --- |
| C-C | [CH3] + OCc1n[c]on1 | 114.8 |
| C-C | Cc1n[c]no1 + [CH2]O | 107.6 |
| O-H | Cc1nc(C[O])no1 + [H] | 107.4 |
| C-H | [CH2]c1nc(CO)no1 + [H] | 93.8 |
| C-O | [CH2]c1noc(C)n1 + [OH] | 84.2 |
| C-H | Cc1nc([CH]O)no1 + [H] | 83.5 |

CNC1CCOC1:

| bond | radicals formed | bond dissociation enthalpy (kcal/mol) |
| --- | --- | --- |
| C-H | CNC1[CH]COC1 + [H] | 98.9 |
| N-H | C[N]C1CCOC1 + [H] | 94.3 |
| C-H | CNC1[CH]OCC1 + [H] | 93.8 |
| C-H | CNC1C[CH]OC1 + [H] | 93.4 |
| C-H | [CH2]NC1CCOC1 + [H] | 91.9 |
| C-H | CN[C]1CCOC1 + [H] | 91.9 |
| C-N | C[NH] + [CH]1CCOC1 | 81.3 |
| C-N | [CH3] + [NH]C1CCOC1 | 81.2 |

COC(N)NC(=O)c1nnsc1OC#N:

| bond | radicals formed | bond dissociation enthalpy (kcal/mol) |
| --- | --- | --- |
| N-H | COC(N)[N]C(=O)c1nnsc1OC#N + [H] | 113.1 |
| C-C | COC(N)N[C]=O + N#COc1[c]nns1 | 106.5 |
| N-H | COC([NH])NC(=O)c1nnsc1OC#N + [H] | 104.0 |
| C-N | COC([NH])N + N#COc1snnc1[C]=O | 101.8 |
| C-H | [CH2]OC(N)NC(=O)c1nnsc1OC#N + [H] | 97.4 |
| C-H | CO[C](N)NC(=O)c1nnsc1OC#N + [H] | 93.6 |
| C-N | CO[CH]NC(=O)c1nnsc1OC#N + [NH2] | 87.2 |
| C-O | [CH3] + N#COc1snnc1C(=O)NC(N)[O] | 85.0 |
| C-O | C[O] + N#COc1snnc1C(=O)N[CH]N | 84.1 |
| C-O | COC(N)NC(=O)c1nnsc1[O] + [C]#N | 75.4 |
| C-O | COC(N)NC(=O)c1[c]snn1 + N#C[O] | 71.3 |

CC(=O)OCCl:

| bond | radicals formed | bond dissociation enthalpy (kcal/mol) |
| --- | --- | --- |
| C-H | CC(=O)O[CH]Cl + [H] | 97.0 |
| C-H | [CH2]C(=O)OCCl + [H] | 96.9 |
| C-O | C[C]=O + [O]CCl | 94.9 |
| C-C | [CH3] + O=[C]OCCl | 93.8 |
| C-O | CC([O])=O + [CH2]Cl | 84.3 |
| C-Cl | [CH2]OC(C)=O + [Cl] | 80.9 |

CCc1cc(N)on1:

| bond | radicals formed | bond dissociation enthalpy (kcal/mol) |
| --- | --- | --- |
| C-H | CCc1[c]c(N)on1 + [H] | 121.4 |
| C-N | CCc1c[c]on1 + [NH2] | 112.0 |
| C-C | [CH2]C + Nc1c[c]no1 | 107.8 |
| C-H | [CH2]Cc1cc(N)on1 + [H] | 101.7 |
| C-H | C[CH]c1cc(N)on1 + [H] | 90.2 |
| N-H | CCc1cc([NH])on1 + [H] | 86.7 |
| C-C | [CH3] + [CH2]c1cc(N)on1 | 81.1 |